Geometry and vibrations (computed, isolated molecules, Å, at the energy minimum)

C#Cc1ccc2nc(C=O)[nH]c2c1, C10H6N2O

Vibrational wavenumbers, cm⁻¹: 73, 112, 114, 171, 209, 263, 324, 352, 419, 432, 460, 512, 525, 546, 622, 646, 648, 665, 682, 744, 776, 777, 841, 852, 878, 962, 977, 1010, 1021, 1144, 1149, 1219, 1253, 1304, 1333, 1355, 1370, 1467, 1477, 1527, 1558, 1610, 1672, 1740, 2166, 3022, 3203, 3209, 3219, 3462, 3656
Zero-point energy: 3.703 eV
Entropy at 298.15 K (vibrations below 60 cm^-1 counted as 60): 416.3 J/(mol K)
Rotational constants (GHz): 2.685, 0.427, 0.368

19
C#Cc1ccc2nc(C=O)[nH]c2c1 C10H6N2O
O 1.81 1.43 -4.02
H -2.57 1.22 4.81
C 1.14 0.03 -2.27
H 2.14 -0.57 -4.10
C -2.09 0.88 3.93
C 0.12 0.43 -0.37
C 0.39 -0.94 -0.53
C -0.88 0.03 1.74
H -0.92 -2.02 2.38
C -0.51 0.95 0.76
C 1.75 0.31 -3.57
N 0.61 1.03 -1.50
N 1.03 -1.17 -1.73
C 0.02 -1.85 0.47
H 0.60 2.00 -1.76
C -0.61 -1.35 1.59
H -0.72 2.00 0.89
C -1.53 0.49 2.93
H 0.22 -2.90 0.35

CS(=O)(=O)Oc1ccco1 (2-methylsulfonyloxyfuran), C5H6O4S

Vibrational wavenumbers, cm⁻¹: 27, 77, 104, 211, 266, 294, 319, 382, 448, 518, 537, 610, 624, 709, 741, 780, 816, 827, 881, 895, 972, 991, 1000, 1028, 1097, 1181, 1221, 1259, 1271, 1368, 1420, 1441, 1468, 1470, 1552, 1660, 3073, 3179, 3192, 3268, 3287, 3301
Zero-point energy: 3.085 eV
Entropy at 298.15 K (vibrations below 60 cm^-1 counted as 60): 397.4 J/(mol K)
Rotational constants (GHz): 2.972, 0.807, 0.743

16
CS(=O)(=O)Oc1ccco1 C5H6O4S
O -1.10 -0.68 0.40
O 0.96 -0.67 -0.61
H -1.71 0.27 -2.27
C -0.72 -0.00 -1.95
S -1.11 0.45 1.57
O -0.91 1.72 0.97
C 0.51 0.02 -2.69
H 2.54 -0.52 -1.94
H 0.64 0.31 -3.72
H 0.38 0.70 3.31
C -0.37 -0.42 -0.71
O -2.28 0.15 2.32
H 0.18 -1.01 2.85
H 1.18 0.08 1.84
C 0.31 -0.00 2.49
C 1.48 -0.38 -1.85

N#CCC(=O)[C@H](O)F, C4H4FNO2

Vibrational wavenumbers, cm⁻¹: 34, 84, 123, 222, 305, 346, 357, 489, 499, 541, 565, 706, 832, 949, 972, 1011, 1161, 1204, 1235, 1309, 1351, 1378, 1451, 1486, 1800, 2304, 3068, 3121, 3141, 3730
Zero-point energy: 2.218 eV
Entropy at 298.15 K (vibrations below 60 cm^-1 counted as 60): 372.4 J/(mol K)
Rotational constants (GHz): 3.158, 1.483, 1.236

12
N#CCC(=O)[C@H](O)F C4H4FNO2
F 0.05 1.14 -1.55
O -0.59 -1.76 -0.43
N 0.99 1.35 2.43
H 1.45 -1.45 1.01
H -1.99 -0.64 -1.54
H -1.03 1.33 0.12
H 1.92 -0.20 -0.15
O -2.03 0.29 -1.27
C -0.87 0.59 -0.66
C -0.15 -0.67 -0.16
C 1.16 -0.50 0.58
C 1.09 0.53 1.62